Calculated positions (Å), relaxed molecules. Atoms in no particular order

{"atoms": ["C", "C", "H", "C", "H", "H", "C", "H", "C", "C", "O", "C", "C", "H", "H", "H", "C", "C", "C", "C", "H", "H", "H", "H", "C", "C", "H", "H", "H", "H", "O", "H"],
 "positions": [[-0.21, 2.64, 1.29], [-0.67, -1.65, -1.98], [2.27, 0.32, 1.35], [0.6, 1.24, 3.08], [-0.33, 1.53, 4.99], [-0.86, -2.5, -3.96], [0.88, 0.35, -1.54], [1.27, 0.47, 3.43], [-0.3, 1.84, 3.96], [1.61, 0.99, 0.77], [0.19, -0.24, -3.69], [0.87, 0.15, -0.22], [-1.1, 3.24, 2.17], [1.08, -2.96, -2.02], [1.46, 1.16, -1.97], [-0.61, -4.66, -2.71], [0.13, -0.49, -2.5], [0.13, -2.9, -1.5], [-1.38, -2.55, -3.01], [-0.95, -3.78, -2.17], [-0.18, 2.94, 0.25], [2.74, 2.56, 0.72], [-1.36, -1.32, -1.2], [-1.72, -4.07, -1.46], [-1.15, 2.84, 3.5], [0.65, 1.64, 1.74], [-1.77, 4.02, 1.82], [0.29, -3.02, -0.44], [-2.44, -2.39, -3.17], [0.29, -0.66, 0.21], [2.38, 1.95, 0.07], [-1.84, 3.31, 4.19]]}

SMILES: O=C(/C=C/[C@@H](O)c1ccccc1)C1CCC1

---

{"atoms": ["H", "H", "H", "N", "N", "H", "C", "H", "H", "C", "H", "C", "H", "H", "C", "H", "C", "C", "H", "O", "H", "H", "C", "H", "C"],
 "positions": [[2.42, 2.45, 0.84], [1.18, 1.71, -1.7], [1.18, -1.07, -1.36], [-1.14, 2.05, -0.52], [1.96, 2.67, -0.03], [-0.17, 1.94, 1.38], [0.72, 0.53, 0.02], [-2.71, -3.76, 1.04], [-0.19, -3.96, 2.07], [-0.6, -3.31, 1.32], [-0.61, 2.89, -0.69], [1.66, 1.43, -0.76], [-1.21, 0.58, 0.96], [-2.06, 2.34, -0.23], [-0.44, -1.7, -0.16], [-2.51, -1.73, -0.81], [-1.73, -2.12, -0.18], [0.29, -0.63, -0.88], [2.59, 3.25, -0.56], [0.26, -2.42, 0.76], [1.26, 0.12, 0.88], [-0.35, -0.24, -1.67], [-1.84, -3.18, 0.78], [2.56, 0.86, -1.02], [-0.49, 1.3, 0.55]]}

SMILES: NCC(CN)Cc1ccco1

---

{"atoms": ["H", "H", "H", "O", "C", "C", "H", "O", "H", "H", "S", "O", "H", "H", "O", "C", "H", "H", "O", "C", "C", "C", "H", "C", "H"],
 "positions": [[-1.34, 0.63, 2.52], [3.13, 1.32, 1.25], [0.22, -0.38, -2.9], [2.73, -1.36, -2.06], [-2.83, -2.18, 0.14], [-1.62, -0.25, 0.63], [-2.25, -2.38, -0.75], [-1.92, 0.21, -0.45], [1.4, 2.84, 0.32], [1.95, 0.0, 1.41], [1.8, -0.65, -1.25], [0.99, -1.33, -0.3], [0.09, 0.9, -1.68], [-3.09, -3.1, 0.65], [-2.05, -1.43, 1.08], [-0.14, 1.69, 1.09], [-0.85, 2.5, 0.94], [1.41, 0.94, -2.91], [2.66, 0.44, -0.48], [0.77, 0.32, -2.29], [1.13, 1.88, 0.74], [-0.73, 0.42, 1.64], [-3.73, -1.62, -0.13], [2.23, 0.88, 0.83], [0.02, -0.3, 1.94]]}

SMILES: COC(=O)C/C=C\COS(C)(=O)=O

---

{"atoms": ["C", "F", "F", "O", "H", "C", "H", "C", "H", "C", "H", "N", "C", "F"],
 "positions": [[-0.25, 0.13, 0.91], [-2.57, 0.09, 0.86], [-1.64, 1.15, 2.49], [0.92, 0.93, 0.92], [1.76, -1.33, -0.09], [1.4, -0.68, -0.89], [2.27, -0.21, -1.36], [0.49, 0.38, -0.33], [0.1, 1.1, -1.03], [0.71, -1.49, -1.89], [-0.18, -0.83, 1.41], [0.14, -2.11, -2.68], [-1.53, 0.86, 1.19], [-1.62, 2.0, 0.51]]}

SMILES: N#CC[C@@H]1O[C@H]1C(F)(F)F

---

{"atoms": ["H", "O", "C", "C", "H", "C", "N", "O", "H", "C", "H", "H", "H", "H", "H", "H", "C", "C", "H", "H"],
 "positions": [[2.82, 0.23, -0.71], [0.98, -0.66, -0.3], [-1.36, -0.96, 1.28], [-2.76, -1.34, 1.49], [2.55, -0.23, 0.99], [-1.22, 0.07, 0.16], [-3.87, -1.62, 1.65], [0.05, 0.96, -2.38], [1.41, 1.91, -1.14], [0.22, 0.51, -0.01], [2.83, -1.48, -0.25], [-0.79, -1.85, 1.05], [-1.58, -0.35, -0.78], [-0.29, 2.36, -0.97], [-1.83, 0.95, 0.38], [0.48, 0.1, -2.42], [2.37, -0.51, -0.05], [0.38, 1.52, -1.13], [-0.98, -0.56, 2.22], [0.59, 0.95, 0.93]]}

SMILES: CO[C@@H](CO)CCC#N

---

{"atoms": ["C", "H", "H", "C", "C", "O", "O", "H", "C", "C", "C", "H", "C", "O", "H", "H"],
 "positions": [[-2.47, 2.39, -2.1], [1.38, -2.68, 0.18], [3.02, -1.99, 0.16], [-0.71, 0.81, 0.57], [1.45, -0.59, 0.45], [-0.92, -0.62, -1.34], [-0.26, -1.01, 2.07], [2.11, -2.19, 1.69], [2.04, -1.95, 0.63], [0.1, -0.34, 1.13], [-1.15, 0.46, -0.84], [-2.99, 3.16, -2.61], [-1.87, 1.5, -1.55], [1.97, 0.32, -0.15], [-0.11, 1.72, 0.53], [-1.59, 0.98, 1.19]]}

SMILES: C#CC(=O)CC(=O)C(C)=O